**Car of single atoms of Mg and O, Mg13O13, computed**

Start (Å):
Mg -6.50 0.17 -0.01
Mg -4.57 -0.09 0.00
O -2.62 -0.16 -0.04
O -0.77 0.07 0.02
O 1.25 -0.02 -0.18
Mg 3.05 -0.00 0.01
O 5.04 0.04 -0.04
Mg 6.52 0.41 -0.02
O 6.48 2.21 -0.06
Mg 4.92 2.61 -0.01
Mg 3.01 2.80 0.04
O 2.44 4.72 -0.08
O 0.82 5.21 0.06
O -1.21 5.08 0.10
Mg -2.81 4.90 0.04
O -3.74 3.14 0.01
O -5.22 2.57 0.02
Mg -6.58 1.90 0.03
Mg -2.05 -1.99 0.07
Mg -5.64 -1.87 -0.14
O -4.88 -3.52 0.07
O -2.96 -3.54 -0.06
Mg 5.69 -1.94 0.06
O 2.05 -1.91 -0.06
Mg 3.02 -3.58 -0.03
Mg 4.81 -3.46 0.00

Relaxed: Mg13O13
Energy released: 5145 kJ/mol, ±2%

Relaxed positions (Å):
Mg -5.32 -1.93 -0.07
Mg -3.67 0.50 -0.83
O -1.90 0.26 -0.18
O 0.59 1.14 1.08
O 0.65 1.59 -0.43
Mg 2.37 0.83 0.24
O 4.19 0.70 -0.10
Mg 5.97 1.13 -0.15
O 7.53 1.99 -0.07
Mg 9.08 2.88 -0.08
Mg -1.11 1.99 0.47
O -2.14 3.57 -0.41
O -1.64 3.97 0.93
O -2.35 2.99 1.81
Mg -3.81 3.17 0.51
O -4.84 2.15 -0.86
O -4.89 1.54 0.59
Mg -6.52 0.79 -0.42
Mg 0.03 -0.39 -0.28
Mg -2.32 -1.73 0.05
O -0.51 -2.15 0.71
O -0.62 -2.26 -0.86
Mg 3.92 -1.12 -0.75
O 1.94 -1.02 -0.34
Mg 1.20 -2.85 -0.15
Mg 3.73 -3.98 -0.61

Heated to 2200 K, 1.5 ps at each temperature: Mg12O13 and Mg

* * *

**Cube of single atoms of C, Cl and Mg, C5Cl8Mg5**

Start (Å):
Cl (2.13, 0.11, -0.04); Mg (4.18, 0.04, -0.04); Mg (4.33, 1.80, -0.02); C (4.40, 3.89, 0.05); Cl (2.77, 4.29, -0.05); Mg (0.73, 4.39, 0.01); Mg (-0.01, 3.00, -0.07); Cl (-0.04, -0.08, 3.20); Cl (2.94, -0.07, 4.35); C (4.41, 0.63, 4.40); C (4.26, 2.76, 4.31); C (3.94, 4.36, 4.42); Mg (1.72, 4.38, 4.33); Cl (-0.09, 4.13, 4.38); C (-0.02, 2.13, 4.30); Cl (4.34, -0.02, 2.19); Cl (4.40, 4.44, 2.17); Cl (0.15, 4.41, 2.16)

Relaxed: C5Cl8Mg5
Energy released: 3827 kJ/mol, ±2%

Heated to 2200 K, 1.5 ps at each temperature: C4Cl7Mg5 and CCl

* * *

**Ladder of single atoms of S, S17**

Start (Å):
S (-0.04, -0.02, 0.02); S (0.06, 1.68, -0.01); S (0.02, 3.39, 0.05); S (-0.04, 4.96, 0.11); S (-0.09, 6.69, -0.03); S (-0.01, 8.47, -0.02); S (0.01, 10.03, 0.07); S (3.44, 0.09, -0.01); S (3.49, 1.66, 0.02); S (3.49, 3.36, 0.07); S (3.56, 4.99, -0.14); S (3.65, 6.74, -0.02); S (3.56, 8.38, -0.05); S (3.42, 10.10, 0.03); S (1.71, 1.91, -0.03); S (1.80, 5.26, 0.02); S (1.78, 8.62, -0.04)

Relaxed: S6, S5 and 2 S3
Energy released: 1397 kcal/mol, ±2%

Relaxed positions (Å):
S (1.59, 2.73, 3.49); S (0.45, 3.07, 1.85); S (-0.78, 3.35, -1.64); S (-1.73, 4.78, -0.79); S (-1.97, 6.39, -1.81); S (0.32, 6.85, 1.27); S (0.73, 8.10, -0.12); S (3.09, 1.62, 2.62); S (3.64, 3.20, 1.42); S (3.83, 3.70, -2.35); S (2.93, 4.95, -3.50); S (4.51, 7.67, -1.62); S (3.46, 7.67, 1.46); S (4.13, 6.46, -0.18); S (1.94, 3.38, 0.33); S (1.45, 5.91, -2.76); S (2.20, 6.48, 2.40)

Heated to 2200 K, 1.5 ps at each temperature: S4, 3 S3 and 2 S2

* * *

**Star of single atoms of Al and O, Al10O11**

Start (Å):
O -0.05 5.69 -0.10
Al -0.38 4.03 -0.10
O -0.99 2.43 0.03
Al -1.57 1.01 0.11
O -1.98 -0.48 0.02
Al -2.48 -2.04 0.05
O -3.01 -3.68 -0.00
Al -1.45 -3.27 -0.03
O -0.09 -2.24 -0.04
Al 1.24 -1.21 -0.03
O 2.42 -0.33 -0.03
Al 3.73 0.54 0.00
O 5.13 1.45 0.02
Al 2.32 1.72 -0.02
O 0.88 1.80 0.07
Al -2.40 1.69 0.05
O -4.14 1.71 0.07
Al -3.80 0.65 -0.12
O 1.46 -3.27 -0.04
Al 2.83 -4.29 -0.04
O 2.44 -2.02 0.01

Relaxed: Al7O8 and Al3O3
Energy released: 2291 kcal/mol, ±2%

Relaxed positions (Å):
O -2.51 8.02 -0.68
Al -2.42 6.43 -0.58
O -2.30 4.78 -0.47
Al -0.65 1.31 -0.18
O -1.41 -0.18 -0.19
Al -2.90 -1.00 -0.27
O -2.85 -2.68 -0.24
Al -1.62 -3.84 -0.13
O -0.02 -3.34 0.08
Al 1.63 -3.20 0.31
O 2.29 -1.56 0.30
Al 4.15 -1.43 0.54
O 3.97 0.27 0.42
Al 2.29 0.21 0.20
O 1.04 1.27 -0.01
Al -2.43 3.10 -0.38
O -3.94 2.35 -0.44
Al -4.80 0.87 -0.44
O 2.83 -4.31 0.55
Al 4.58 -4.45 0.77
O 5.13 -2.74 0.73

Heated to 2200 K, 1.5 ps at each temperature: Al10O11